Calculated electron affinities of radicals (gas phase, 298.15 K, from a machine-learned potential, ±0.02 eV)

radical	anion	electron affinity (eV)
CS(=O)[CH]OC(=S)CCO	CS(=O)[CH-]OC(=S)CCO	2.216
[CH2]S(=O)COC(=S)CCO	[CH2-]S(=O)COC(=S)CCO	2.573
CS(=O)COC(=S)CC[O]	CS(=O)COC(=S)CC[O-]	2.819